**Bond dissociation enthalpies (computed, isolated molecules, 298.15 K, ±0.02 eV)**

C=C(C)c1cncs1:

bond: radicals formed | bond dissociation enthalpy (eV)
C-H: [CH2]C(=C)c1cncs1 + [H] | 3.905
C-C: C=[C]c1cncs1 + [CH3] | 4.079
C-H: C=C(C)c1cn[c]s1 + [H] | 4.818
C-H: [CH]=C(C)c1cncs1 + [H] | 4.870
C-H: C=C(C)c1[c]ncs1 + [H] | 4.942
C-C: C=[C]C + [c]1cncs1 | 5.223

C=CCc1cncs1:

C-H: C=C[CH]c1cncs1 + [H] | 3.481
C-C: [CH]=C + [CH2]c1cncs1 | 3.760
C-C: [CH2]C=C + [c]1cncs1 | 4.087
C-H: C=[C]Cc1cncs1 + [H] | 4.710
C-H: C=CCc1cn[c]s1 + [H] | 4.815
C-H: [CH]=CCc1cncs1 + [H] | 4.831
C-H: C=CCc1[c]ncs1 + [H] | 4.961

C=Cc1cncs1:

C-H: C=[C]c1cncs1 + [H] | 4.461
C-H: C=Cc1cn[c]s1 + [H] | 4.824
C-H: [CH]=Cc1cncs1 + [H] | 4.845
C-H: C=Cc1[c]ncs1 + [H] | 4.965
C-C: [CH]=C + [c]1cncs1 | 5.322

CC(=O)Oc1cncs1:

C-O: C[C]=O + [O]c1cncs1 | 2.674
C-C: [CH3] + O=[C]Oc1cncs1 | 4.088
C-H: [CH2]C(=O)Oc1cncs1 + [H] | 4.259
C-O: CC([O])=O + [c]1cncs1 | 4.308
C-H: CC(=O)Oc1cn[c]s1 + [H] | 4.788
C-H: CC(=O)Oc1[c]ncs1 + [H] | 5.005

CCc1cncs1:

C-C: [CH3] + [CH2]c1cncs1 | 3.304
C-H: C[CH]c1cncs1 + [H] | 3.700
C-H: [CH2]Cc1cncs1 + [H] | 4.414
C-C: [CH2]C + [c]1cncs1 | 4.706
C-H: CCc1cn[c]s1 + [H] | 4.814
C-H: CCc1[c]ncs1 + [H] | 4.961

CN(C)c1cncs1:

C-N: [CH3] + C[N]c1cncs1 | 2.734
C-H: [CH2]N(C)c1cncs1 + [H] | 3.943
C-N: C[N]C + [c]1cncs1 | 4.292
C-H: CN(C)c1cn[c]s1 + [H] | 4.790
C-H: CN(C)c1[c]ncs1 + [H] | 4.958

COC(=O)c1cncs1:

C-O: [CH3] + [O]C(=O)c1cncs1 | 3.873
C-O: C[O] + O=[C]c1cncs1 | 4.314
C-H: [CH2]OC(=O)c1cncs1 + [H] | 4.316
C-H: COC(=O)c1cn[c]s1 + [H] | 4.837
C-C: CO[C]=O + [c]1cncs1 | 4.872
C-H: COC(=O)c1[c]ncs1 + [H] | 5.002

CS(=O)(=O)c1cncs1:

C-S: [CH3] + O=[S](=O)c1cncs1 | 3.173
C-S: C[S](=O)=O + [c]1cncs1 | 3.703
C-H: [CH2]S(=O)(=O)c1cncs1 + [H] | 4.517
C-H: CS(=O)(=O)c1cn[c]s1 + [H] | 4.848
C-H: CS(=O)(=O)c1[c]ncs1 + [H] | 5.031